Bond strengths of CNC1CCCCC1S (calculated, gas phase, 298.15 K, machine-learned potential, ±2 kJ/mol)

bond	radicals formed	bond dissociation enthalpy (kJ/mol)
C-N	methyl radical ([CH3]) + [NH]C1CCCCC1S	338.9
C-N	C[NH] + SC1[CH]CCCC1	346.2
C-S	CNC1[CH]CCCC1 + sulfanyl radical ([SH])	316.7
C-H	[CH2]NC1CCCCC1S + hydrogen atom ([H])	385.5
N-H	C[N]C1CCCCC1S + hydrogen atom ([H])	391.9
C-H	CN[C]1CCCCC1S + hydrogen atom ([H])	373.1
C-H	CNC1[CH]CCCC1S + hydrogen atom ([H])	414.5
C-H	CNC1C[CH]CCC1S + hydrogen atom ([H])	413.4
C-H	CNC1CC[CH]CC1S + hydrogen atom ([H])	411.6
C-H	CNC1CCC[CH]C1S + hydrogen atom ([H])	411.6
C-H	CNC1CCCC[C]1S + hydrogen atom ([H])	382.7
S-H	CNC1CCCCC1[S] + hydrogen atom ([H])	363.4